Computed geometry and vibrations (gas phase, Å, at the energy minimum):

CC(=O)Nc1csc([C@@H](N)C(C)=O)n1, C8H11N3O2S

25
CC(=O)Nc1csc([C@@H](N)C(C)=O)n1 C8H11N3O2S
H -2.60 2.82 1.35
C 1.75 -3.66 2.24
H -0.96 2.11 1.47
C 1.12 -3.14 0.98
N 0.51 0.31 -0.01
C -0.25 2.36 -1.19
H -2.24 1.21 0.70
H 2.31 -2.90 2.79
H 0.57 2.84 -0.63
H -0.91 3.55 -2.68
N -0.33 2.73 -2.58
S -0.61 -0.20 -2.26
N 1.05 -1.77 0.89
C -1.53 2.82 -0.48
H 0.58 2.90 -2.98
C -0.09 -1.53 -1.30
O 0.68 -3.87 0.11
C 0.48 -1.05 -0.15
C -0.04 0.88 -1.05
H 2.41 -4.49 1.98
H 1.42 -1.21 1.64
H -0.19 -2.55 -1.61
O -2.23 3.67 -1.00
H 0.96 -4.05 2.89
C -1.85 2.22 0.86

Frequencies (harmonic, cm-1): 32, 35, 48, 58, 88, 105, 125, 159, 194, 252, 277, 293, 319, 342, 354, 412, 461, 480, 512, 554, 584, 621, 629, 684, 697, 724, 751, 773, 800, 869, 888, 969, 990, 1003, 1027, 1036, 1059, 1122, 1163, 1183, 1215, 1248, 1268, 1316, 1347, 1362, 1402, 1408, 1467, 1479, 1480, 1497, 1505, 1566, 1594, 1634, 1755, 1778, 2976, 3050, 3058, 3124, 3138, 3159, 3172, 3295, 3513, 3616, 3650
Zero-point energy: 121.1 kcal/mol
Entropy at 298.15 K (vibrations below 60 cm^-1 counted as 60): 514.9 J/(mol K)
Rotational constants (GHz): 1.418, 0.306, 0.272

CC(=O)Nc1csc(OCc2ccc(C(C)=O)c(S(C)(=O)=O)c2)n1, C15H16N2O5S2

40
CC(=O)Nc1csc(OCc2ccc(C(C)=O)c(S(C)(=O)=O)c2)n1 C15H16N2O5S2
O 2.69 1.98 2.05
O 1.11 0.45 4.35
H -1.96 2.75 -0.51
S 0.62 -0.43 3.33
H 0.09 -0.40 -3.49
C 1.47 3.52 3.41
N -1.57 -1.02 -1.84
C -2.36 -1.65 -1.03
H 1.99 -1.75 -6.03
C -3.18 0.36 -0.17
H 0.81 4.30 3.02
H 2.66 -0.36 2.16
O 1.03 -3.32 -4.19
C -1.01 -3.26 -2.22
H 2.44 3.93 3.66
H 0.99 3.10 4.30
H 1.63 -1.76 1.69
S -2.24 -3.37 -1.01
C 0.97 -2.11 -4.21
H -4.07 0.64 0.38
C 1.62 2.41 2.41
H -0.52 -4.12 -2.64
H 1.51 -0.25 -5.21
O -3.24 -1.07 -0.20
H -1.64 -0.89 1.73
O -0.30 -1.48 3.66
H -3.24 0.75 -1.19
H 2.49 -1.77 3.25
C -0.14 0.58 2.09
C 2.00 -1.15 2.51
C -1.94 0.86 0.52
C 0.35 1.86 1.81
C 1.88 -1.27 -5.07
N 0.09 -1.40 -3.44
C -1.46 2.14 0.23
C -0.81 -1.95 -2.52
H 0.02 3.63 0.65
C -1.28 0.09 1.46
C -0.34 2.64 0.88
H 2.86 -1.22 -4.59

Frequencies (harmonic, cm-1): 8, 14, 23, 33, 55, 65, 71, 89, 90, 109, 118, 135, 141, 156, 184, 203, 222, 231, 245, 269, 281, 296, 326, 337, 339, 352, 373, 400, 429, 451, 501, 505, 535, 548, 554, 557, 578, 588, 605, 620, 625, 687, 695, 712, 733, 746, 749, 786, 796, 842, 875, 906, 939, 967, 976, 984, 988, 992, 1007, 1032, 1036, 1048, 1058, 1062, 1069, 1125, 1164, 1167, 1181, 1235, 1251, 1273, 1286, 1296, 1304, 1318, 1347, 1356, 1370, 1394, 1396, 1408, 1435, 1456, 1468, 1471, 1478, 1482, 1484, 1497, 1527, 1540, 1583, 1608, 1612, 1655, 1756, 1760, 3046, 3055, 3057, 3069, 3121, 3126, 3135, 3161, 3163, 3165, 3172, 3177, 3188, 3203, 3302, 3650
Zero-point energy: 187.9 kcal/mol
Entropy at 298.15 K (vibrations below 60 cm^-1 counted as 60): 691.6 J/(mol K)
Rotational constants (GHz): 0.293, 0.122, 0.113

CC(=O)Nc1cscc1C(=O)O[C@@H]1CCC[C@@H](F)[C@@H]1C, C14H18FNO3S

38
CC(=O)Nc1cscc1C(=O)O[C@@H]1CCC[C@@H](F)[C@@H]1C C14H18FNO3S
O 1.51 -0.48 5.52
C -0.13 0.62 1.73
C 0.37 0.34 3.04
C 0.10 1.36 3.92
H 1.76 -0.67 -1.64
H 2.10 1.19 -3.30
C -2.89 -0.44 -2.01
H -3.00 0.18 -1.11
H 0.10 2.49 -4.06
C 2.32 -2.50 4.53
F -2.34 1.52 -4.03
C 0.98 -0.39 -2.35
H 1.13 1.71 -1.94
H 2.16 -2.98 5.49
O 0.58 -1.38 0.65
H -1.22 2.27 0.78
N 1.05 -0.84 3.32
H 1.07 -1.07 -3.21
H -3.68 -0.18 -2.70
C 0.03 -0.30 0.59
H 3.39 -2.30 4.43
H 0.06 0.83 -4.67
H -0.50 -1.67 -1.43
C -1.53 -0.22 -2.65
C -0.76 1.83 1.65
H 2.01 -3.16 3.73
H 0.36 1.41 4.96
C -0.38 -0.63 -1.73
H -1.47 1.90 -2.27
S -0.76 2.63 3.15
C -1.33 1.22 -3.11
C 1.14 1.05 -2.81
H -1.44 -0.85 -3.54
H 1.14 -1.47 2.53
H -3.01 -1.48 -1.72
O -0.51 0.19 -0.53
C 0.01 1.44 -3.76
C 1.59 -1.18 4.53

Frequencies (harmonic, cm-1): 17, 34, 48, 52, 64, 88, 93, 102, 126, 150, 180, 189, 210, 254, 267, 278, 289, 305, 341, 361, 382, 401, 413, 477, 481, 490, 522, 562, 570, 591, 652, 662, 682, 714, 734, 771, 804, 807, 838, 853, 866, 882, 894, 901, 911, 938, 965, 971, 994, 1024, 1042, 1060, 1067, 1078, 1103, 1108, 1123, 1141, 1165, 1175, 1207, 1226, 1253, 1270, 1274, 1296, 1322, 1329, 1348, 1374, 1375, 1381, 1402, 1403, 1407, 1417, 1426, 1437, 1477, 1483, 1489, 1498, 1498, 1505, 1507, 1514, 1579, 1594, 1739, 1752, 3027, 3036, 3039, 3044, 3045, 3052, 3056, 3092, 3096, 3100, 3104, 3116, 3133, 3139, 3162, 3262, 3293, 3554
Zero-point energy: 193.6 kcal/mol
Entropy at 298.15 K (vibrations below 60 cm^-1 counted as 60): 606.2 J/(mol K)
Rotational constants (GHz): 0.581, 0.154, 0.136